# Calculated geometry and vibrations (gas phase, Å, at the energy minimum)

## C(=C\c1ccco1)/c1cccc([C@H]2CO2)c1, C14H12O2

28
C(=C\c1ccco1)/c1cccc([C@H]2CO2)c1
C 0.882 -0.936 0.190
C 0.389 -0.767 1.429
C 0.732 -1.592 2.557
C 0.341 -1.551 3.864
C 1.014 -2.624 4.524
C 1.761 -3.235 3.573
O 1.605 -2.624 2.369
C 0.563 -0.119 -0.980
C 1.219 -0.388 -2.186
C 0.964 0.370 -3.322
C 0.045 1.410 -3.273
C -0.630 1.683 -2.082
C -1.638 2.773 -2.044
C -2.993 2.547 -1.531
O -2.024 3.253 -0.756
C -0.367 0.926 -0.948
H 1.586 -1.743 0.026
H -0.309 0.030 1.649
H -0.343 -0.839 4.292
H 0.950 -2.902 5.560
H 2.428 -4.077 3.588
H 1.940 -1.194 -2.226
H 1.486 0.153 -4.243
H -0.152 2.008 -4.153
H -1.507 3.554 -2.785
H -3.814 3.150 -1.897
H -3.242 1.560 -1.159
H -0.888 1.177 -0.034

Frequencies (harmonic, cm-1): 19, 51, 60, 66, 112, 130, 149, 228, 254, 315, 327, 342, 400, 469, 479, 585, 592, 603, 606, 680, 708, 727, 746, 790, 795, 813, 863, 866, 878, 885, 899, 914, 922, 948, 969, 984, 993, 1014, 1032, 1033, 1102, 1105, 1109, 1151, 1173, 1182, 1187, 1187, 1227, 1249, 1281, 1286, 1304, 1325, 1347, 1350, 1428, 1430, 1481, 1512, 1527, 1537, 1604, 1635, 1654, 1693, 3107, 3136, 3166, 3174, 3180, 3181, 3194, 3201, 3206, 3257, 3269, 3293
Zero-point energy: 584 kJ/mol
Entropy at 298.15 K (vibrations below 60 cm^-1 counted as 60): 491.7 J/(mol K)
Rotational constants (GHz): 1.100, 0.231, 0.193

## C(=C/c1cccs1)/c1cccc(-c2ccco2)c1, C16H12OS

30
C(=C/c1cccs1)/c1cccc(-c2ccco2)c1
C 1.430 -1.933 1.668
C 1.915 -2.515 0.557
C 1.455 -2.360 -0.820
C 0.208 -2.079 -1.325
C 0.173 -2.061 -2.742
C 1.391 -2.333 -3.302
S 2.577 -2.619 -2.106
C 0.382 -0.904 1.778
C -0.538 -0.967 2.829
C -1.523 0.004 2.959
C -1.601 1.054 2.054
C -0.675 1.143 1.011
C -0.735 2.230 0.044
C -0.040 2.501 -1.097
C -0.578 3.717 -1.620
C -1.558 4.092 -0.764
O -1.670 3.201 0.256
C 0.315 0.168 0.891
H 1.858 -2.257 2.610
H 2.736 -3.210 0.691
H -0.651 -1.901 -0.697
H -0.715 -1.860 -3.321
H 1.647 -2.382 -4.346
H -0.482 -1.784 3.537
H -2.234 -0.058 3.771
H -2.368 1.808 2.154
H 0.750 1.905 -1.518
H -0.276 4.237 -2.512
H -2.236 4.925 -0.735
H 1.044 0.239 0.096

Frequencies (harmonic, cm-1): 15, 21, 33, 49, 98, 116, 165, 179, 230, 262, 278, 347, 412, 442, 452, 488, 510, 545, 564, 604, 610, 652, 680, 688, 704, 708, 745, 754, 764, 792, 810, 823, 854, 872, 879, 886, 900, 922, 923, 929, 950, 983, 995, 1014, 1034, 1060, 1080, 1092, 1108, 1116, 1136, 1182, 1187, 1198, 1241, 1257, 1284, 1305, 1321, 1347, 1393, 1411, 1438, 1471, 1481, 1504, 1544, 1565, 1608, 1640, 1657, 1673, 3146, 3166, 3179, 3196, 3197, 3214, 3215, 3229, 3256, 3257, 3268, 3293
Zero-point energy: 608 kJ/mol
Entropy at 298.15 K (vibrations below 60 cm^-1 counted as 60): 514.7 J/(mol K)
Rotational constants (GHz): 0.548, 0.262, 0.192

## C(=C\c1cccs1)/c1cccc(-c2ccco2)c1, C16H12OS

30
C(=C\c1cccs1)/c1cccc(-c2ccco2)c1
C 0.807 1.203 1.156
C 1.738 0.234 1.156
C 2.897 0.182 2.023
C 3.920 -0.732 1.964
C 4.921 -0.517 2.947
C 4.642 0.556 3.743
S 3.166 1.307 3.304
C -0.371 1.252 0.289
C -1.062 2.458 0.152
C -2.173 2.547 -0.681
C -2.613 1.435 -1.380
C -1.946 0.212 -1.243
C -2.418 -0.964 -1.960
C -3.472 -1.191 -2.794
C -3.397 -2.565 -3.180
C -2.307 -3.070 -2.554
O -1.698 -2.113 -1.808
C -0.835 0.131 -0.407
H 0.927 2.044 1.831
H 1.660 -0.589 0.455
H 3.946 -1.526 1.233
H 5.803 -1.128 3.059
H 5.219 0.944 4.565
H -0.719 3.330 0.692
H -2.693 3.488 -0.785
H -3.476 1.510 -2.027
H -4.212 -0.472 -3.095
H -4.063 -3.100 -3.832
H -1.850 -4.041 -2.534
H -0.343 -0.823 -0.289

Frequencies (harmonic, cm-1): 18, 26, 45, 58, 96, 106, 116, 183, 235, 272, 290, 318, 346, 408, 444, 482, 504, 559, 566, 594, 604, 652, 688, 692, 698, 705, 714, 745, 769, 796, 815, 828, 864, 869, 879, 885, 900, 914, 915, 918, 960, 974, 990, 1014, 1033, 1064, 1077, 1098, 1104, 1118, 1187, 1190, 1214, 1228, 1246, 1256, 1292, 1321, 1326, 1340, 1355, 1397, 1417, 1457, 1474, 1521, 1543, 1563, 1620, 1630, 1659, 1682, 3140, 3162, 3178, 3191, 3206, 3209, 3210, 3226, 3255, 3259, 3270, 3292
Zero-point energy: 607 kJ/mol
Entropy at 298.15 K (vibrations below 60 cm^-1 counted as 60): 521.9 J/(mol K)
Rotational constants (GHz): 0.833, 0.154, 0.131

## C=C(C)/C=C/c1cccc(B(O)O)c1, C11H13BO2

27
C=C(C)/C=C/c1cccc(B(O)O)c1
C 1.069 -3.280 -3.111
C 0.203 -2.440 -2.522
C -1.212 -2.308 -3.004
C 0.640 -1.632 -1.390
C -0.132 -0.748 -0.734
C 0.281 0.084 0.398
C 1.490 -0.102 1.080
C 1.839 0.724 2.137
C 0.985 1.748 2.537
C -0.234 1.958 1.888
B -1.226 3.093 2.307
O -1.023 3.935 3.365
O -2.363 3.259 1.578
C -0.563 1.112 0.824
H 0.777 -3.890 -3.954
H 2.087 -3.367 -2.758
H -1.389 -2.964 -3.853
H -1.425 -1.283 -3.310
H -1.919 -2.566 -2.215
H 1.673 -1.772 -1.089
H -1.155 -0.601 -1.063
H 2.156 -0.904 0.793
H 2.775 0.567 2.655
H 1.288 2.377 3.366
H -0.216 3.759 3.847
H -2.901 3.977 1.917
H -1.505 1.264 0.310

Frequencies (harmonic, cm-1): 20, 25, 72, 81, 137, 155, 164, 216, 236, 266, 284, 347, 413, 430, 457, 463, 496, 512, 532, 533, 590, 636, 678, 710, 716, 729, 805, 864, 870, 904, 905, 922, 944, 987, 996, 999, 1004, 1016, 1030, 1044, 1068, 1109, 1145, 1198, 1234, 1287, 1313, 1337, 1351, 1354, 1384, 1411, 1418, 1446, 1459, 1490, 1506, 1529, 1628, 1642, 1660, 1685, 3036, 3098, 3133, 3146, 3149, 3153, 3162, 3176, 3184, 3200, 3237, 3862, 3896
Zero-point energy: 576 kJ/mol
Entropy at 298.15 K (vibrations below 60 cm^-1 counted as 60): 489.6 J/(mol K)
Rotational constants (GHz): 1.577, 0.278, 0.237

## C=C(C)/C=C\c1cccc(B(O)O)c1, C11H13BO2

27
C=C(C)/C=C\c1cccc(B(O)O)c1
C 1.807 -2.886 -0.582
C 1.156 -2.216 0.376
C -0.308 -2.438 0.640
C 1.896 -1.308 1.283
C 1.590 -0.044 1.617
C 0.521 0.800 1.065
C -0.085 1.766 1.872
C -1.095 2.579 1.371
C -1.501 2.448 0.049
C -0.899 1.506 -0.795
B -1.365 1.375 -2.282
O -0.862 0.458 -3.162
O -2.337 2.216 -2.731
C 0.112 0.700 -0.267
H 1.288 -3.581 -1.229
H 2.869 -2.752 -0.738
H -0.869 -1.505 0.620
H -0.440 -2.870 1.633
H -0.733 -3.119 -0.094
H 2.779 -1.736 1.746
H 2.213 0.433 2.365
H 0.233 1.869 2.902
H -1.561 3.315 2.011
H -2.284 3.080 -0.344
H -0.190 -0.111 -2.787
H -2.556 2.047 -3.649
H 0.619 -0.026 -0.892

Frequencies (harmonic, cm-1): 25, 34, 49, 70, 123, 151, 168, 187, 238, 281, 330, 394, 411, 412, 427, 447, 506, 521, 539, 560, 599, 659, 696, 712, 719, 745, 763, 816, 834, 908, 917, 929, 950, 983, 987, 1000, 1006, 1016, 1033, 1037, 1072, 1108, 1140, 1191, 1200, 1245, 1302, 1321, 1354, 1386, 1407, 1410, 1425, 1455, 1468, 1486, 1502, 1519, 1618, 1651, 1656, 1699, 3038, 3108, 3130, 3140, 3142, 3154, 3162, 3172, 3190, 3204, 3231, 3859, 3888
Zero-point energy: 575 kJ/mol
Entropy at 298.15 K (vibrations below 60 cm^-1 counted as 60): 490.4 J/(mol K)
Rotational constants (GHz): 0.927, 0.494, 0.353

## C=C(C)/C=C/c1cccc(Br)c1, C11H11Br

23
C=C(C)/C=C/c1cccc(Br)c1
C 3.246 -1.279 1.511
C 2.601 -0.433 0.692
C 3.339 0.598 -0.109
C 1.150 -0.511 0.575
C 0.404 0.287 -0.208
C -1.053 0.247 -0.350
C -1.684 1.233 -1.115
C -3.064 1.244 -1.274
C -3.849 0.268 -0.675
C -3.218 -0.715 0.079
Br -4.267 -2.060 0.894
C -1.845 -0.741 0.248
H 2.705 -2.019 2.086
H 4.320 -1.246 1.620
H 3.003 1.604 0.146
H 4.408 0.535 0.078
H 3.168 0.458 -1.177
H 0.673 -1.272 1.182
H 0.899 1.052 -0.796
H -1.081 1.999 -1.585
H -3.533 2.017 -1.866
H -4.922 0.262 -0.790
H -1.399 -1.530 0.835

Frequencies (harmonic, cm-1): 19, 72, 76, 159, 170, 175, 218, 270, 276, 319, 345, 429, 459, 482, 506, 570, 622, 687, 688, 715, 792, 860, 870, 896, 906, 910, 921, 986, 993, 1001, 1012, 1045, 1068, 1097, 1114, 1185, 1231, 1276, 1312, 1336, 1344, 1355, 1415, 1449, 1459, 1491, 1505, 1509, 1610, 1637, 1658, 1685, 3036, 3098, 3134, 3146, 3155, 3164, 3180, 3199, 3210, 3218, 3238
Zero-point energy: 484 kJ/mol
Entropy at 298.15 K (vibrations below 60 cm^-1 counted as 60): 457.1 J/(mol K)
Rotational constants (GHz): 1.273, 0.274, 0.226